Effects of one substituent (computed, gas phase, 298.15 K, ±0.5 kcal/mol):

**Bond dissociation enthalpy**

substituent: molecule, product, bond dissociation enthalpy (kcal/mol)
phenyl: CN1CCN(c2ccccc2)CC1, CN1C[CH]N(c2ccccc2)CC1 + [H], 91.5
isopropyl: CC(C)N1CCN(C)CC1, CC(C)N1[CH]CN(C)CC1 + [H], 92.0
tert-butyl: CN1CCN(C(C)(C)C)CC1, CN1C[CH]N(C(C)(C)C)CC1 + [H], 92.2
vinyl: C=CN1CCN(C)CC1, C=CN1[CH]CN(C)CC1 + [H], 92.3
aminomethyl: CN1CCN(CN)CC1, CN1C[CH]N(CN)CC1 + [H], 92.6
methylthio: CSN1CCN(C)CC1, CSN1[CH]CN(C)CC1 + [H], 92.7
hydroxymethyl: CN1CCN(CO)CC1, CN1C[CH]N(CO)CC1 + [H], 92.7
mercapto: CN1CCN(S)CC1, CN1C[CH]N(S)CC1 + [H], 92.7
H: CN1CCNCC1, CN1C[CH]NCC1 + [H], 93.0
ethyl: CCN1CCN(C)CC1, CCN1[CH]CN(C)CC1 + [H], 93.1
dimethylamino: CN1CCN(N(C)C)CC1, CN1C[CH]N(N(C)C)CC1 + [H], 93.2
methyl: CN1CCN(C)CC1, CN1[CH]CN(C)CC1 + [H], 93.2
carbamoyl: CN1CCN(C(N)=O)CC1, CN1C[CH]N(C(N)=O)CC1 + [H], 93.3
cyclopropyl: CN1CCN(C2CC2)CC1, CN1C[CH]N(C2CC2)CC1 + [H], 93.7
benzyl: CN1CCN(Cc2ccccc2)CC1, CN1C[CH]N(Cc2ccccc2)CC1 + [H], 93.8
amino: CN1CCN(N)CC1, CN1C[CH]N(N)CC1 + [H], 94.0
nitro: CN1CCN([N+](=O)[O-])CC1, CN1C[CH]N([N+](=O)[O-])CC1 + [H], 94.2
methoxycarbonyl: COC(=O)N1CCN(C)CC1, COC(=O)N1[CH]CN(C)CC1 + [H], 94.3
acetyl: CC(=O)N1CCN(C)CC1, CC(=O)N1[CH]CN(C)CC1 + [H], 94.3
formyl: CN1CCN(C=O)CC1, CN1C[CH]N(C=O)CC1 + [H], 94.4
ethynyl: C#CN1CCN(C)CC1, C#CN1[CH]CN(C)CC1 + [H], 94.6
carboxy: CN1CCN(C(=O)O)CC1, CN1C[CH]N(C(=O)O)CC1 + [H], 95.0
acetamido: CC(=O)NN1CCN(C)CC1, CC(=O)NN1[CH]CN(C)CC1 + [H], 95.0
methylsulfonyl: CN1CCN(S(C)(=O)=O)CC1, CN1C[CH]N(S(C)(=O)=O)CC1 + [H], 95.5
acetoxy: CC(=O)ON1CCN(C)CC1, CC(=O)ON1[CH]CN(C)CC1 + [H], 95.7
cyano: CN1CCN(C#N)CC1, CN1C[CH]N(C#N)CC1 + [H], 95.9
methoxy: CON1CCN(C)CC1, CON1[CH]CN(C)CC1 + [H], 96.3
trifluoromethyl: CN1CCN(C(F)(F)F)CC1, CN1C[CH]N(C(F)(F)F)CC1 + [H], 96.4
hydroxy: CN1CCN(O)CC1, CN1C[CH]N(O)CC1 + [H], 96.4
fluoro: CN1CCN(F)CC1, CN1C[CH]N(F)CC1 + [H], 96.6

**Deprotonation enthalpy**

substituent: molecule, product, deprotonation enthalpy (kcal/mol)
nitro: CSCNC[N+](=O)[O-], CSCN[CH-][N+](=O)[O-], 351.2
formyl: CSCNCC=O, CSCN[CH-]C=O, 355.9
acetyl: CSCNCC(C)=O, CSCN[CH-]C(C)=O, 358.6
carboxy: CSCNCC(=O)O, CSCN[CH-]C(=O)O, 363.3
methylsulfonyl: CSCNCS(C)(=O)=O, CSCN[CH-]S(C)(=O)=O, 364.5
methoxycarbonyl: COC(=O)CNCSC, COC(=O)[CH-]NCSC, 366.7
cyano: CSCNCC#N, CSCN[CH-]C#N, 368.5
carbamoyl: CSCNCC(N)=O, CSCN[CH-]C(N)=O, 369.1

**Hydrolysis of the C(=O)-O bond with O**

substituent: molecule, product, reaction enthalpy (kcal/mol)
methoxy: C=CC(OC)OC(=O)CC(C)=O, C=CC(O)OC + CC(=O)CC(=O)O, 1.0
allyl: C=CCC(C=C)OC(=O)CC(C)=O, C=CCC(O)C=C + CC(=O)CC(=O)O, 2.9
cyanomethyl: C=CC(CC#N)OC(=O)CC(C)=O, C=CC(O)CC#N + CC(=O)CC(=O)O, 3.2
H: C=CCOC(=O)CC(C)=O, C=CCO + CC(=O)CC(=O)O, 3.8
cyclobutyl: C=CC(OC(=O)CC(C)=O)C1CCC1, C=CC(O)C1CCC1 + CC(=O)CC(=O)O, 4.0
dimethylphosphino: C=CC(OC(=O)CC(C)=O)P(C)C, C=CC(O)P(C)C + CC(=O)CC(=O)O, 4.1
4-chlorophenyl: C=CC(OC(=O)CC(C)=O)c1ccc(Cl)cc1, C=CC(O)c1ccc(Cl)cc1 + CC(=O)CC(=O)O, 4.4